Calculated torsional energies (isolated molecules, the rest relaxed at each angle, atoms numbered as in the SMILES, hydrogens last, from a machine-learned potential, ±0.4 kJ/mol)

**CC#C/C=C(/C)[N+](=O)[O-]**

{"c4_c5_n7_o8_angle_degrees": -120, "torsional_energy_kj_per_mol": 3.0}
{"c4_c5_n7_o8_angle_degrees": -60, "torsional_energy_kj_per_mol": 2.9}
{"c4_c5_n7_o8_angle_degrees": 0, "torsional_energy_kj_per_mol": 0.0}
{"c4_c5_n7_o8_angle_degrees": 60, "torsional_energy_kj_per_mol": 2.9}
{"c4_c5_n7_o8_angle_degrees": 120, "torsional_energy_kj_per_mol": 3.0}
{"c4_c5_n7_o8_angle_degrees": 180, "torsional_energy_kj_per_mol": 0.0}

**N#CC/C=C/C=C=O**

{"c2_c3_c4_c5_angle_degrees": -120, "torsional_energy_kj_per_mol": 3.1}
{"c2_c3_c4_c5_angle_degrees": -60, "torsional_energy_kj_per_mol": 10.6}
{"c2_c3_c4_c5_angle_degrees": 0, "torsional_energy_kj_per_mol": 0.0}
{"c2_c3_c4_c5_angle_degrees": 60, "torsional_energy_kj_per_mol": 10.6}
{"c2_c3_c4_c5_angle_degrees": 120, "torsional_energy_kj_per_mol": 3.1}
{"c2_c3_c4_c5_angle_degrees": 180, "torsional_energy_kj_per_mol": 10.7}

**CO/C=C(/C)O**

{"c1_o2_c3_c4_angle_degrees": -120, "torsional_energy_kj_per_mol": 1.0}
{"c1_o2_c3_c4_angle_degrees": -60, "torsional_energy_kj_per_mol": 18.9}
{"c1_o2_c3_c4_angle_degrees": 0, "torsional_energy_kj_per_mol": 30.7}
{"c1_o2_c3_c4_angle_degrees": 60, "torsional_energy_kj_per_mol": 18.9}
{"c1_o2_c3_c4_angle_degrees": 120, "torsional_energy_kj_per_mol": 1.0}
{"c1_o2_c3_c4_angle_degrees": 180, "torsional_energy_kj_per_mol": 1.9}